Calculated tautomers (gas phase, 298.15 K, ±2 kJ/mol)

tautomer A: tautomer B, ΔH (A to B) (kJ/mol), ΔG (A to B) (kJ/mol), B at equilibrium (%)
- CS(=O)(=O)c1nc(O)co1: CS(=O)(=O)C1=NC(=O)CO1, -20.6, -20.8, >99
- CC(C)(C)c1nn[nH]n1: CC(C)(C)c1nnn[nH]1, 4.5, 3.9, 17
- N=C(O)CB(O)O: NC(=O)CB(O)O, -60.1, -61.7, >99
- N=C(O)CB(O)O: NC(O)=CB(O)O, 8.1, 9.1, 2
- CSc1cccnc1NC(C)=O: C=C(O)N=c1[nH]cccc1SC, 128.9, 130.8, <1
- CSc1cccnc1NC(C)=O: CSc1cccnc1N=C(C)O, 19.8, 20.9, <1
- CSc1cccnc1NC(C)=O: C=C(O)Nc1ncccc1SC, 71.2, 73.1, <1
- CSc1cccnc1NC(C)=O: CSc1ccc[nH]c1=NC(C)=O, 25.9, 25.8, <1
- O=C1CCCCN1c1ccccc1: OC1=CCCCN1c1ccccc1, 82.3, 82.8, <1